# Isomers (calculated, gas phase, 298.15 K, ±0.011 eV)

## C6H15BO2Si

isomer: enthalpy above the lowest of these (eV)
C/C(=C\[Si](C)(C)C)B(O)O: 0.000
C/C(=C/[Si](C)(C)C)B(O)O: 0.043

## C19H34N2O

CN(C)[C@@H]1CC[C@H]2CCCN(C(=O)CC3(C)CCCCC3)[C@H]21: 0.000
CN(C)[C@@H]1CC[C@@H]2CCCN(C(=O)CC3(C)CCCCC3)[C@@H]21: 0.108
CN(C)[C@@H]1CC[C@@H]2CCCN(C(=O)CC3(C)CCCCC3)[C@H]21: 0.223
CN(C)[C@@H]1CC[C@H]2CCCN(C(=O)CC3(C)CCCCC3)[C@@H]21: 0.321

## C9H15ClN4O

N#CCNC(=O)[C@@]1(N)CCCC[C@H](Cl)N1: 0.000
N#CCNC(=O)[C@@]1(N)CCCC[C@@H](Cl)N1: 0.083